Calculated positions (nm), relaxed molecules. Atoms in no particular order

34
C14H18O2
H 0.1772 0.3184 0.0240
H 0.0302 -0.2621 0.3562
C -0.1396 -0.0799 -0.0388
C -0.1366 0.0898 -0.2277
H 0.1034 0.2840 -0.1831
H 0.1397 0.1409 -0.2813
H -0.1872 0.2127 0.0003
H -0.0752 0.3421 -0.0400
H 0.1475 0.0352 -0.0696
H -0.1030 -0.0973 0.2305
C 0.0247 -0.2686 0.2484
H -0.1892 -0.0120 0.0306
H 0.1506 -0.4422 0.2360
H 0.0014 -0.2919 -0.1359
H 0.1347 -0.4562 -0.0108
O -0.0592 0.1935 -0.2674
C 0.0555 0.0914 -0.0860
C 0.1461 0.2408 0.0941
H -0.1150 0.3092 0.1283
C 0.0922 -0.3696 0.1811
C 0.0835 -0.3773 0.0424
H -0.2187 -0.1294 -0.0954
C -0.0956 0.2625 0.0318
C 0.0713 0.1831 -0.2075
O -0.2504 0.0772 -0.2623
H -0.0078 -0.0723 -0.2069
C 0.0084 -0.2840 -0.0280
H 0.2299 0.1726 0.1085
H 0.1253 0.2895 0.1895
C -0.0502 -0.1753 0.1772
H -0.0021 0.0907 0.1182
C 0.0226 0.1666 0.0436
C -0.0592 -0.1814 0.0383
C -0.0550 -0.0013 -0.1380

Bonds of each atom but hydrogen, with their lengths:
C3: H12 0.1090, H22 0.1091, C33 0.1507, C34 0.1522
C4: O16 0.1354, O25 0.1196, C34 0.1517
C11: H2 0.1081, C20 0.1389, C30 0.1392
O16: C4 0.1354, C24 0.1440
C17: H9 0.1090, C24 0.1530, C32 0.1534, C34 0.1533
C18: H1 0.1091, H28 0.1090, H29 0.1091, C32 0.1527
C20: C11 0.1389, H13 0.1081, C21 0.1392
C21: H15 0.1081, C20 0.1392, C27 0.1389
C23: H7 0.1089, H8 0.1091, H19 0.1089, C32 0.1527
C24: H5 0.1087, H6 0.1091, O16 0.1440, C17 0.1530
O25: C4 0.1196
C27: H14 0.1084, C21 0.1389, C33 0.1396
C30: H10 0.1082, C11 0.1392, C33 0.1393
C32: C17 0.1534, C18 0.1527, C23 0.1527, H31 0.1093
C33: C3 0.1507, C27 0.1396, C30 0.1393
C34: C3 0.1522, C4 0.1517, C17 0.1533, H26 0.1096

Double bond: C4=O25
Aromatic bonds: C11:C20, C11:C30, C20:C21, C21:C27, C27:C33, C30:C33

SMILES: CC(C)[C@@H]1COC(=O)[C@@H]1Cc1ccccc1

Atoms in the order of the SMILES: C23, C32, C18, C17, C24, O16, C4, O25, C34, C3, C33, C30, C11, C20, C21, C27

---

26
C13H11ClO
C 0.1528 -0.2628 -0.2659
H 0.0340 0.3828 0.1192
H 0.0933 0.0383 -0.1532
C -0.1463 0.0679 -0.0126
H 0.0964 0.1591 0.2049
H 0.0145 -0.0337 0.3431
H -0.0120 -0.2055 0.3102
H 0.1763 -0.0818 -0.3839
C -0.0454 0.0537 0.0829
H -0.1459 -0.0896 0.3001
H 0.0632 -0.2736 0.1031
C 0.1504 -0.1296 -0.2912
C -0.0397 -0.1046 0.2802
C 0.1065 -0.0669 -0.1706
C -0.1819 0.1931 -0.0607
C 0.0447 -0.1766 0.0585
O 0.1143 -0.2877 -0.1383
H 0.1784 -0.3487 -0.3250
C -0.0159 0.2942 0.0829
C 0.0183 0.1682 0.1305
H -0.2599 0.2042 -0.1346
C -0.0097 -0.0805 0.1351
C 0.0854 -0.1671 -0.0801
C -0.1159 0.3055 -0.0126
Cl -0.1595 0.4620 -0.0723
H -0.1964 -0.0203 -0.0501

Bonds of each atom but hydrogen, with their lengths:
C1: C12 0.1356, O17 0.1356, H18 0.1074
C4: C9 0.1397, C15 0.1388, H26 0.1081
C9: C4 0.1397, C20 0.1394, C22 0.1484
C12: C1 0.1356, H8 0.1075, C14 0.1428
C13: H6 0.1092, H7 0.1088, H10 0.1091, C22 0.1501
C14: H3 0.1074, C12 0.1428, C23 0.1367
C15: C4 0.1388, H21 0.1080, C24 0.1389
C16: H11 0.1084, C22 0.1344, C23 0.1448
O17: C1 0.1356, C23 0.1370
C19: H2 0.1080, C20 0.1390, C24 0.1387
C20: H5 0.1082, C9 0.1394, C19 0.1390
C22: C9 0.1484, C13 0.1501, C16 0.1344
C23: C14 0.1367, C16 0.1448, O17 0.1370
C24: C15 0.1389, C19 0.1387, Cl25 0.1731
Cl25: C24 0.1731

Double bond: C16=C22
Aromatic bonds: C1:C12, C1:O17, C4:C9, C4:C15, C9:C20, C12:C14, C14:C23, C15:C24, O17:C23, C19:C20, C19:C24

C22=C16 Z: C9 and C23 on the same side

SMILES: C/C(=C/c1ccco1)c1ccc(Cl)cc1

Atoms in the order of the SMILES: C13, C22, C16, C23, C14, C12, C1, O17, C9, C20, C19, C24, Cl25, C15, C4

---

16
C6H7NO2
C -0.0197 -0.0612 0.1519
N -0.1821 0.1454 -0.1556
H -0.1284 0.0514 0.2925
C -0.1270 0.0049 0.1951
C -0.0710 0.1258 -0.1305
H -0.1098 -0.1269 -0.0298
C -0.0113 -0.1277 0.0175
C 0.0837 -0.0572 -0.0761
H 0.0682 -0.0684 0.2149
C 0.0686 0.0952 -0.0940
O 0.1585 0.1424 -0.1889
H 0.0224 -0.2309 0.0254
H 0.2057 0.0640 -0.2210
O 0.1711 -0.1125 -0.1384
H -0.2157 0.0140 0.1338
H 0.0870 0.1416 0.0034

Bonds of each atom but hydrogen, with their lengths:
C1: C4 0.1332, C7 0.1502, H9 0.1084
N2: C5 0.1156
C4: C1 0.1332, H3 0.1079, H15 0.1082
C5: N2 0.1156, C10 0.1475
C7: C1 0.1502, H6 0.1093, C8 0.1509, H12 0.1089
C8: C7 0.1509, C10 0.1542, O14 0.1207
C10: C5 0.1475, C8 0.1542, O11 0.1390, H16 0.1094
O11: C10 0.1390, H13 0.0970
O14: C8 0.1207

Double bonds: C1=C4, C8=O14
Triple bond: N2#C5

C10 [C@@H]: H16, O11, C5 clockwise seen from C8

SMILES: C=CCC(=O)[C@@H](O)C#N

Atoms in the order of the SMILES: C4, C1, C7, C8, O14, C10, O11, C5, N2